**Heats of reaction (computed, isolated molecules, 298.15 K, ±3 kJ/mol)**

reaction: type | ΔH (kJ/mol)
O=[N+]([O-])c1ncc(Cl)cc1S + Cl ⇌ O=[N+]([O-])c1ncccc1S + ClCl: reverse of the chlorination of the aromatic ring | 114
Clc1cc(CNC23CCCNC2CCN3)ccn1 + Cl ⇌ c1cc(CNC23CCCNC2CCN3)ccn1 + ClCl: reverse of the chlorination of the aromatic ring | 131
CN(C)c1cccc(OCCl)c1N + Cl ⇌ COc1cccc(N(C)C)c1N + ClCl: reverse of the chlorination of a saturated carbon | 118